Molecules relaxed and distorted: calculated positions (nm); atoms in the order of the SMILES, hydrogens last

C=CCCOC(=N)CCOC

95.2 kJ/mol higher:
C1: at (-0.0904, -0.1816, -0.1111)
C2: at (-0.1508, -0.2355, -0.0052)
C3: at (-0.1051, -0.2263, 0.1375)
C4: at (0.0242, -0.1516, 0.1595)
O5: at (-0.0004, -0.0135, 0.1309)
C6: at (0.1076, 0.0664, 0.1282)
N7: at (0.2227, 0.0224, 0.1585)
C8: at (0.0688, 0.2055, 0.0864)
C9: at (-0.0055, 0.2059, -0.0456)
O10: at (0.0789, 0.1492, -0.1432)
C11: at (0.0149, 0.1415, -0.2685)
H12: at (-0.1308, -0.1963, -0.2102)
H13: at (-0.0007, -0.1217, -0.1025)
H14: at (-0.2415, -0.2929, -0.0209)
H15: at (-0.0924, -0.3274, 0.1768)
H16: at (-0.1836, -0.1802, 0.1979)
H17: at (0.1279, -0.1985, 0.0750)
H18: at (0.0588, -0.1609, 0.2624)
H19: at (0.2913, 0.0965, 0.1486)
H20: at (0.1586, 0.2667, 0.0789)
H21: at (0.0043, 0.2485, 0.1631)
H22: at (-0.0978, 0.1476, -0.0371)
H23: at (-0.0319, 0.3086, -0.0735)
H24: at (-0.0752, 0.0795, -0.2628)
H25: at (-0.0131, 0.2408, -0.3046)
H26: at (0.0851, 0.0965, -0.3381)

Relaxed:
C1: at (-0.0904, -0.1816, -0.1111)
C2: at (-0.1508, -0.2355, -0.0052)
C3: at (-0.1051, -0.2263, 0.1375)
C4: at (0.0242, -0.1516, 0.1595)
O5: at (-0.0004, -0.0135, 0.1309)
C6: at (0.1076, 0.0664, 0.1282)
N7: at (0.2227, 0.0224, 0.1585)
C8: at (0.0688, 0.2055, 0.0864)
C9: at (-0.0055, 0.2059, -0.0456)
O10: at (0.0789, 0.1492, -0.1432)
C11: at (0.0149, 0.1415, -0.2685)
H12: at (-0.1308, -0.1963, -0.2102)
H13: at (-0.0007, -0.1217, -0.1025)
H14: at (-0.2415, -0.2929, -0.0209)
H15: at (-0.0924, -0.3274, 0.1768)
H16: at (-0.1836, -0.1802, 0.1979)
H17: at (0.1039, -0.1876, 0.0945)
H18: at (0.0588, -0.1609, 0.2624)
H19: at (0.2913, 0.0965, 0.1486)
H20: at (0.1586, 0.2667, 0.0789)
H21: at (0.0043, 0.2485, 0.1631)
H22: at (-0.0978, 0.1476, -0.0371)
H23: at (-0.0319, 0.3086, -0.0735)
H24: at (-0.0752, 0.0795, -0.2628)
H25: at (-0.0131, 0.2408, -0.3046)
H26: at (0.0851, 0.0965, -0.3381)

O=C(NCO)Nc1ccc(Cl)cc1

Relaxed:
O1: at (-0.0841, 0.1374, 0.1114)
C2: at (-0.1279, 0.0745, 0.0167)
N3: at (-0.2605, 0.0828, -0.0218)
C4: at (-0.3467, 0.1584, 0.0663)
O5: at (-0.3604, 0.1022, 0.1942)
N6: at (-0.0533, -0.0081, -0.0634)
C7: at (0.0816, -0.0440, -0.0485)
C8: at (0.1372, -0.1241, -0.1485)
C9: at (0.2691, -0.1661, -0.1408)
C10: at (0.3463, -0.1276, -0.0322)
Cl11: at (0.5110, -0.1798, -0.0215)
C12: at (0.2925, -0.0478, 0.0676)
C13: at (0.1602, -0.0054, 0.0601)
H14: at (-0.3007, -0.0014, -0.0597)
H15: at (-0.3066, 0.2595, 0.0722)
H16: at (-0.4458, 0.1608, 0.0219)
H17: at (-0.2747, 0.1127, 0.2369)
H18: at (-0.0975, -0.0402, -0.1478)
H19: at (0.0766, -0.1543, -0.2330)
H20: at (0.3115, -0.2282, -0.2184)
H21: at (0.3538, -0.0183, 0.1515)
H22: at (0.1187, 0.0572, 0.1370)

328.5 kJ/mol higher:
O1: at (-0.0841, 0.1374, 0.1114)
C2: at (-0.1279, 0.0745, 0.0167)
N3: at (-0.2605, 0.0828, -0.0218)
C4: at (-0.3467, 0.1584, 0.0663)
O5: at (-0.3604, 0.1022, 0.1942)
N6: at (-0.0533, -0.0081, -0.0634)
C7: at (0.0816, -0.0440, -0.0485)
C8: at (0.1372, -0.1241, -0.1485)
C9: at (0.2691, -0.1661, -0.1408)
C10: at (0.3625, -0.1515, -0.0620)
Cl11: at (0.5110, -0.1798, -0.0215)
C12: at (0.2925, -0.0478, 0.0676)
C13: at (0.1602, -0.0054, 0.0601)
H14: at (-0.3007, -0.0014, -0.0597)
H15: at (-0.3066, 0.2595, 0.0722)
H16: at (-0.4458, 0.1608, 0.0219)
H17: at (-0.2747, 0.1127, 0.2369)
H18: at (-0.0975, -0.0402, -0.1478)
H19: at (0.0766, -0.1543, -0.2330)
H20: at (0.3115, -0.2282, -0.2184)
H21: at (0.3538, -0.0183, 0.1515)
H22: at (0.1187, 0.0572, 0.1370)

CC(C)(C)C[C@H](F)Oc1ccccc1

Relaxed:
C1: at (-0.0329, 0.1236, 0.1861)
C2: at (-0.1510, 0.0283, 0.1677)
C3: at (-0.2482, 0.0869, 0.0654)
C4: at (-0.2232, 0.0138, 0.3016)
C5: at (-0.1061, -0.1126, 0.1258)
C6: at (-0.0385, -0.1257, -0.0082)
F7: at (-0.0346, -0.2606, -0.0417)
O8: at (0.0909, -0.0777, 0.0002)
C9: at (0.1553, -0.0468, -0.1174)
C10: at (0.2626, 0.0410, -0.1057)
C11: at (0.3339, 0.0775, -0.2190)
C12: at (0.2983, 0.0272, -0.3438)
C13: at (0.1914, -0.0608, -0.3540)
C14: at (0.1194, -0.0992, -0.2411)
H15: at (0.0400, 0.0824, 0.2558)
H16: at (0.0183, 0.1434, 0.0922)
H17: at (-0.0685, 0.2187, 0.2261)
H18: at (-0.3319, 0.0192, 0.0472)
H19: at (-0.2887, 0.1812, 0.1022)
H20: at (-0.1995, 0.1074, -0.0300)
H21: at (-0.1568, -0.0278, 0.3774)
H22: at (-0.3097, -0.0520, 0.2926)
H23: at (-0.2580, 0.1109, 0.3369)
H24: at (-0.0382, -0.1541, 0.2005)
H25: at (-0.1941, -0.1773, 0.1222)
H26: at (-0.0924, -0.0763, -0.0893)
H27: at (0.2883, 0.0794, -0.0081)
H28: at (0.4171, 0.1459, -0.2098)
H29: at (0.3539, 0.0558, -0.4320)
H30: at (0.1637, -0.1014, -0.4503)
H31: at (0.0391, -0.1708, -0.2496)

231.6 kJ/mol higher:
C1: at (-0.0329, 0.1236, 0.1861)
C2: at (-0.1510, 0.0283, 0.1677)
C3: at (-0.2482, 0.0869, 0.0654)
C4: at (-0.2232, 0.0138, 0.3016)
C5: at (-0.1061, -0.1126, 0.1258)
C6: at (-0.0224, -0.1405, 0.0162)
F7: at (-0.0346, -0.2606, -0.0417)
O8: at (0.0909, -0.0777, 0.0002)
C9: at (0.1553, -0.0468, -0.1174)
C10: at (0.2626, 0.0410, -0.1057)
C11: at (0.3339, 0.0775, -0.2190)
C12: at (0.2983, 0.0272, -0.3438)
C13: at (0.1914, -0.0608, -0.3540)
C14: at (0.1194, -0.0992, -0.2411)
H15: at (0.0400, 0.0824, 0.2558)
H16: at (0.0183, 0.1434, 0.0922)
H17: at (-0.0685, 0.2187, 0.2261)
H18: at (-0.3319, 0.0192, 0.0472)
H19: at (-0.2887, 0.1812, 0.1022)
H20: at (-0.1995, 0.1074, -0.0300)
H21: at (-0.1568, -0.0278, 0.3774)
H22: at (-0.3097, -0.0520, 0.2926)
H23: at (-0.2580, 0.1109, 0.3369)
H24: at (-0.0382, -0.1541, 0.2005)
H25: at (-0.1941, -0.1773, 0.1222)
H26: at (-0.0924, -0.0763, -0.0893)
H27: at (0.2883, 0.0794, -0.0081)
H28: at (0.4171, 0.1459, -0.2098)
H29: at (0.3539, 0.0558, -0.4320)
H30: at (0.1637, -0.1014, -0.4503)
H31: at (0.0391, -0.1708, -0.2496)

C/C=C/C=C/C=C/S

320.7 kJ/mol higher:
C1: at (-0.1231, -0.3625, -0.0981)
C2: at (-0.0317, -0.2372, -0.0990)
C3: at (-0.0667, -0.1143, -0.0234)
C4: at (0.0320, -0.0175, -0.0173)
C5: at (-0.0028, 0.1075, 0.0530)
C6: at (0.0894, 0.2193, 0.0508)
C7: at (0.0614, 0.3264, 0.1092)
S8: at (0.1688, 0.4803, 0.1410)
H9: at (-0.2177, -0.3338, -0.0379)
H10: at (-0.0740, -0.4358, -0.0532)
H11: at (-0.1598, -0.3776, -0.2021)
H12: at (0.0532, -0.2544, -0.1437)
H13: at (-0.1562, -0.1163, 0.0134)
H14: at (0.1296, 0.0045, -0.0727)
H15: at (-0.0901, 0.1148, 0.1050)
H16: at (0.1858, 0.2083, 0.0144)
H17: at (-0.0391, 0.3478, 0.1802)
H18: at (0.2620, 0.4288, 0.0631)

Relaxed:
C1: at (-0.1298, -0.3510, -0.0965)
C2: at (-0.0381, -0.2334, -0.0893)
C3: at (-0.0644, -0.1203, -0.0223)
C4: at (0.0261, -0.0076, -0.0169)
C5: at (0.0003, 0.1066, 0.0501)
C6: at (0.0910, 0.2189, 0.0547)
C7: at (0.0638, 0.3320, 0.1218)
S8: at (0.1650, 0.4738, 0.1351)
H9: at (-0.2213, -0.3330, -0.0402)
H10: at (-0.0820, -0.4404, -0.0564)
H11: at (-0.1570, -0.3731, -0.1998)
H12: at (0.0563, -0.2411, -0.1423)
H13: at (-0.1583, -0.1109, 0.0314)
H14: at (0.1200, -0.0169, -0.0706)
H15: at (-0.0935, 0.1163, 0.1038)
H16: at (0.1848, 0.2093, 0.0011)
H17: at (-0.0294, 0.3428, 0.1759)
H18: at (0.2662, 0.4278, 0.0607)